Geometry and vibrations, calculated (isolated molecules, Å, at the energy minimum)

C=C(C)c1cccc(C#N)c1, C10H9N:

Harmonic vibrations (cm^-1): 42, 121, 127, 160, 214, 245, 353, 376, 389, 443, 486, 513, 533, 570, 615, 692, 705, 741, 818, 873, 918, 922, 940, 960, 1003, 1015, 1024, 1069, 1114, 1139, 1193, 1216, 1299, 1343, 1354, 1418, 1432, 1460, 1493, 1506, 1524, 1625, 1646, 1684, 2281, 3037, 3100, 3136, 3155, 3192, 3205, 3212, 3216, 3244
Zero-point energy: 100.2 kcal/mol
Entropy at 298.15 K (vibrations below 60 cm^-1 counted as 60): 406.9 J/(mol K)
Rotational constants (GHz): 2.054, 0.746, 0.559

20
C=C(C)c1cccc(C#N)c1 C10H9N
C -2.42 -1.28 -0.30
C -1.50 -0.65 0.43
C -1.77 -0.30 1.87
C -0.20 -0.24 -0.14
C 0.37 -0.93 -1.22
C 1.58 -0.54 -1.77
C 2.27 0.55 -1.24
C 1.72 1.24 -0.16
C 2.42 2.36 0.40
N 2.98 3.26 0.85
C 0.50 0.84 0.39
H -2.27 -1.49 -1.35
H -3.37 -1.58 0.13
H -0.95 -0.64 2.51
H -2.69 -0.77 2.21
H -1.87 0.78 2.01
H -0.14 -1.80 -1.62
H 2.00 -1.09 -2.59
H 3.22 0.86 -1.66
H 0.11 1.39 1.23

C=C(C)c1cccc(C(=O)OC)c1, C11H12O2:

Harmonic vibrations (cm^-1): 39, 41, 106, 117, 148, 162, 204, 212, 231, 317, 344, 363, 398, 440, 469, 520, 540, 572, 675, 685, 734, 774, 780, 831, 866, 914, 942, 951, 953, 1004, 1016, 1023, 1030, 1069, 1113, 1132, 1162, 1186, 1190, 1225, 1288, 1319, 1344, 1357, 1417, 1438, 1465, 1482, 1492, 1496, 1505, 1509, 1524, 1628, 1652, 1684, 1778, 3038, 3066, 3101, 3133, 3148, 3153, 3180, 3187, 3202, 3214, 3224, 3241
Zero-point energy: 128.3 kcal/mol
Entropy at 298.15 K (vibrations below 60 cm^-1 counted as 60): 462.3 J/(mol K)
Rotational constants (GHz): 1.729, 0.441, 0.358

25
C=C(C)c1cccc(C(=O)OC)c1 C11H12O2
C -1.99 1.51 2.90
C -1.11 0.64 2.39
C -0.17 -0.12 3.29
C -0.99 0.42 0.93
C -2.09 0.61 0.08
C -1.97 0.42 -1.29
C -0.76 0.02 -1.84
C 0.33 -0.19 -1.01
C 1.65 -0.62 -1.53
O 2.62 -0.83 -0.84
O 1.66 -0.77 -2.86
C 2.91 -1.19 -3.40
C 0.21 0.00 0.37
H -2.64 2.10 2.27
H -2.07 1.65 3.97
H 0.86 0.20 3.15
H -0.43 0.04 4.33
H -0.21 -1.19 3.07
H -3.04 0.89 0.50
H -2.84 0.57 -1.92
H -0.67 -0.13 -2.91
H 2.76 -1.28 -4.47
H 3.68 -0.45 -3.19
H 3.21 -2.14 -2.97
H 1.08 -0.18 0.98

C=C(C)c1cccc(C)c1, C10H12:

Harmonic vibrations (cm^-1): 13, 45, 136, 189, 211, 211, 322, 370, 388, 453, 497, 524, 544, 586, 694, 716, 737, 807, 876, 904, 912, 924, 962, 992, 1013, 1017, 1032, 1065, 1068, 1120, 1142, 1192, 1238, 1305, 1340, 1347, 1412, 1417, 1444, 1463, 1490, 1497, 1503, 1504, 1528, 1629, 1654, 1684, 3036, 3039, 3099, 3106, 3128, 3132, 3150, 3174, 3175, 3190, 3206, 3239
Zero-point energy: 118.4 kcal/mol
Entropy at 298.15 K (vibrations below 60 cm^-1 counted as 60): 407.5 J/(mol K)
Rotational constants (GHz): 2.526, 0.932, 0.706

22
C=C(C)c1cccc(C)c1 C10H12
C 1.24 1.47 -1.98
C 0.02 1.23 -1.50
C -1.18 1.98 -2.02
C -0.22 0.22 -0.45
C -1.44 -0.46 -0.37
C -1.64 -1.44 0.60
C -0.64 -1.73 1.52
C 0.58 -1.05 1.48
C 1.64 -1.33 2.50
C 0.77 -0.09 0.49
H 2.10 0.90 -1.65
H 1.40 2.23 -2.74
H -1.84 1.32 -2.59
H -1.76 2.41 -1.21
H -0.86 2.79 -2.68
H -2.23 -0.25 -1.08
H -2.58 -1.96 0.64
H -0.81 -2.49 2.27
H 1.63 -2.37 2.80
H 1.48 -0.72 3.39
H 2.63 -1.10 2.11
H 1.70 0.46 0.47

C=C(C)c1cccc(CC(=O)O)c1, C11H12O2:

Harmonic vibrations (cm^-1): 12, 34, 39, 85, 143, 171, 212, 239, 317, 355, 390, 425, 463, 478, 512, 536, 580, 598, 638, 696, 707, 740, 786, 814, 888, 903, 914, 925, 938, 950, 975, 996, 1017, 1025, 1068, 1111, 1132, 1146, 1191, 1225, 1240, 1304, 1323, 1345, 1356, 1388, 1417, 1440, 1468, 1485, 1491, 1505, 1530, 1633, 1651, 1684, 1815, 3037, 3083, 3100, 3132, 3145, 3151, 3179, 3188, 3191, 3205, 3240, 3769
Zero-point energy: 128.5 kcal/mol
Entropy at 298.15 K (vibrations below 60 cm^-1 counted as 60): 462.1 J/(mol K)
Rotational constants (GHz): 1.341, 0.499, 0.390

25
C=C(C)c1cccc(CC(=O)O)c1 C11H12O2
C 1.37 0.04 -3.28
C 0.44 -0.19 -2.35
C -0.93 -0.66 -2.72
C 0.72 0.04 -0.91
C 2.02 -0.08 -0.39
C 2.27 0.16 0.95
C 1.24 0.50 1.81
C -0.06 0.62 1.32
C -1.21 0.97 2.24
C -2.05 -0.25 2.50
O -3.02 -0.58 1.88
O -1.55 -0.99 3.52
C -0.31 0.37 -0.03
H 1.16 -0.14 -4.33
H 2.35 0.42 -3.04
H -1.22 -1.53 -2.14
H -0.97 -0.91 -3.78
H -1.68 0.12 -2.54
H 2.83 -0.37 -1.05
H 3.28 0.06 1.33
H 1.43 0.68 2.86
H -1.85 1.71 1.77
H -0.83 1.36 3.18
H -2.11 -1.77 3.58
H -1.32 0.45 -0.39

C=C(C)c1cccc(CC)c1, C11H14:

Harmonic vibrations (cm^-1): 30, 42, 119, 154, 180, 210, 240, 306, 332, 379, 390, 467, 512, 527, 547, 623, 703, 715, 738, 791, 814, 859, 912, 913, 923, 956, 992, 997, 1017, 1026, 1068, 1076, 1093, 1122, 1142, 1191, 1233, 1273, 1316, 1338, 1346, 1364, 1412, 1413, 1445, 1474, 1490, 1496, 1504, 1505, 1514, 1524, 1628, 1652, 1683, 3036, 3037, 3043, 3083, 3098, 3117, 3119, 3131, 3150, 3170, 3171, 3189, 3205, 3239
Zero-point energy: 136.5 kcal/mol
Entropy at 298.15 K (vibrations below 60 cm^-1 counted as 60): 429.7 J/(mol K)
Rotational constants (GHz): 1.950, 0.696, 0.559

25
C=C(C)c1cccc(CC)c1 C11H14
C 0.32 1.92 2.37
C 1.17 1.15 1.69
C 2.66 1.32 1.83
C 0.69 0.08 0.78
C 1.46 -1.06 0.54
C 0.99 -2.07 -0.29
C -0.25 -1.96 -0.90
C -1.04 -0.82 -0.69
C -2.35 -0.65 -1.40
C -2.19 0.08 -2.74
C -0.55 0.18 0.14
H -0.75 1.78 2.32
H 0.69 2.70 3.02
H 3.14 1.41 0.85
H 2.88 2.20 2.42
H 3.11 0.46 2.33
H 2.43 -1.17 1.01
H 1.59 -2.96 -0.45
H -0.62 -2.75 -1.54
H -3.04 -0.10 -0.77
H -2.80 -1.63 -1.58
H -1.51 -0.47 -3.39
H -1.76 1.07 -2.58
H -3.14 0.19 -3.24
H -1.15 1.08 0.29

C=C(C)c1cccc(NC(C)=O)c1, C11H13NO:

Harmonic vibrations (cm^-1): 32, 40, 46, 80, 112, 145, 208, 234, 257, 323, 354, 363, 399, 471, 508, 524, 530, 543, 601, 629, 677, 693, 735, 745, 801, 900, 913, 916, 929, 965, 974, 986, 1014, 1024, 1030, 1057, 1068, 1118, 1142, 1189, 1246, 1273, 1300, 1350, 1358, 1404, 1417, 1437, 1466, 1479, 1491, 1499, 1504, 1516, 1575, 1638, 1654, 1683, 1760, 3039, 3054, 3103, 3130, 3131, 3151, 3165, 3168, 3192, 3208, 3240, 3266, 3640
Zero-point energy: 135.5 kcal/mol
Entropy at 298.15 K (vibrations below 60 cm^-1 counted as 60): 474.0 J/(mol K)
Rotational constants (GHz): 1.362, 0.499, 0.372

26
C=C(C)c1cccc(NC(C)=O)c1 C11H13NO
C -2.45 -2.26 -1.89
C -1.65 -1.88 -0.89
C -1.82 -2.46 0.49
C -0.58 -0.88 -1.09
C 0.02 -0.70 -2.33
C 1.00 0.27 -2.50
C 1.40 1.06 -1.44
C 0.83 0.88 -0.18
N 1.28 1.70 0.86
C 0.95 1.67 2.19
C 1.71 2.67 3.03
O 0.15 0.90 2.68
C -0.16 -0.09 -0.01
H -3.22 -3.00 -1.74
H -2.37 -1.82 -2.88
H -2.55 -3.26 0.48
H -2.16 -1.70 1.20
H -0.87 -2.85 0.87
H -0.26 -1.33 -3.16
H 1.47 0.40 -3.47
H 2.17 1.81 -1.57
H 1.97 2.38 0.59
H 2.05 3.53 2.47
H 2.58 2.17 3.46
H 1.07 2.99 3.85
H -0.59 -0.22 0.97